## Enthalpies of isomers of C9H13BrOSi (computed, isolated molecules, 298.15 K, machine-learned potential, ±0.02 eV)

| isomer | relative enthalpy (eV) |
| --- | --- |
| COc1ccc(C[C@H]([SiH3])Br)cc1 | 0.066 |
| COc1ccc([C@H](Br)C[SiH3])cc1 | 0.000 |